Electron affinities of radicals, calculated (isolated molecules, 298.15 K, ±0.5 kcal/mol)

radical: anion, electron affinity (kcal/mol)
- C=C[C](OC=CBr)C(C)=O: C=C[C-](OC=CBr)C(C)=O, 48.6
- [CH2]C(=O)C(C=C)OC=CBr: C=CC(OC=CBr)C([CH2-])=O, 53.5